**Geometry and vibrations of N=C(N)CCF, C3H7FN2, calculated (gas phase, Å, at the energy minimum)**

13
N=C(N)CCF
F -0.740 -1.921 -0.544
C -0.144 -0.066 0.834
H 1.120 -0.986 -1.196
N 0.735 1.989 -0.246
C -1.264 -0.861 0.197
H -1.853 -0.251 -0.486
N 1.449 -0.059 -0.997
H 0.495 -0.751 1.392
H -0.589 0.631 1.543
H -1.913 -1.294 0.956
H 0.168 2.414 0.479
H 1.854 0.441 -1.770
C 0.681 0.714 -0.162

Vibrational wavenumbers, cm⁻¹: 51, 155, 229, 353, 462, 478, 521, 556, 704, 812, 840, 880, 1001, 1055, 1111, 1156, 1172, 1233, 1284, 1364, 1421, 1458, 1471, 1522, 1641, 1709, 3056, 3068, 3112, 3128, 3516, 3583, 3707
Zero-point energy: 68.3 kcal/mol
Entropy at 298.15 K (vibrations below 60 cm^-1 counted as 60): 335.5 J/(mol K)
Rotational constants (GHz): 6.533, 2.458, 1.966